A distorted molecule: calculated positions (Å), displacements from the relaxed shape (Å), forces (eV/Å, ±0.009) and work on the way back, half of force times distance (eV); atoms in the order of the SMILES, hydrogens last

**N#CC[C@H](CN)CBr**

N1: at (0.05, 2.41, -2.75); moved by (0.00, 0.00, 0.00); force (-0.01, 0.04, -0.05); work (0.00)
C2: at (0.49, 1.65, -2.00); moved by (0.00, 0.00, 0.00); force (-0.09, -0.12, 0.15); work (0.00)
C3: at (1.00, 0.69, -1.02); moved by (0.00, 0.00, 0.00); force (0.53, -0.52, -0.64); work (0.00)
C4: at (-0.03, 0.22, -0.04); moved by (0.04, -0.09, -0.05); force (-1.77, 4.20, 2.14); work (0.28)
C5: at (0.54, -0.59, 1.08); moved by (0.00, 0.00, 0.00); force (0.43, -0.99, -0.01); work (0.00)
N6: at (-0.43, -0.85, 2.14); moved by (0.00, 0.00, 0.00); force (-0.04, 0.14, -0.13); work (0.00)
C7: at (-1.31, -0.30, -0.62); moved by (0.00, 0.00, 0.00); force (-0.03, -0.63, -0.37); work (0.00)
Br8: at (-0.91, -1.94, -1.61); moved by (0.00, 0.00, 0.00); force (-0.15, -0.29, -0.22); work (0.00)
H9: at (1.86, 1.14, -0.52); moved by (0.00, 0.00, 0.00); force (-0.08, -0.04, 0.08); work (0.00)
H10: at (1.34, -0.20, -1.55); moved by (0.00, 0.00, 0.00); force (0.27, 0.09, -0.26); work (0.00)
H11: at (-0.41, 1.23, 0.50); moved by (0.00, 0.00, 0.00); force (0.63, -1.80, -0.93); work (0.00)
H12: at (1.47, -0.12, 1.44); moved by (0.00, 0.00, 0.00); force (-0.06, 0.06, -0.09); work (0.00)
H13: at (0.82, -1.54, 0.63); moved by (0.00, 0.00, 0.00); force (0.17, -0.24, 0.28); work (0.00)
H14: at (-0.14, -1.63, 2.71); moved by (0.00, 0.00, 0.00); force (0.02, -0.01, -0.03); work (0.00)
H15: at (-0.51, -0.05, 2.75); moved by (0.00, 0.00, 0.00); force (-0.01, 0.00, -0.03); work (0.00)
H16: at (-1.76, 0.37, -1.34); moved by (0.00, 0.00, 0.00); force (0.11, 0.07, 0.04); work (0.00)
H17: at (-2.02, -0.59, 0.15); moved by (0.00, 0.00, 0.00); force (0.07, 0.05, 0.06); work (0.00)

Sum of the work: 0.28 eV. Energy above the relaxed shape: 0.29 eV